**Reaction energies, calculated (gas phase, 298.15 K, from a machine-learned potential, ±0.03 eV)**

reaction	type	reaction enthalpy (eV)
C=CCNC(=O)CC=C + C=CC=C = C=CCNC(=O)CC1CC=CCC1	Diels-Alder reaction with 1,3-butadiene	-1.734
C=CCNC(=O)CC=C + C = C=CC + C=CCNC(C)=O	exchange of groups with methane	0.108
C=CCNC(=O)CC=C + Br = C=CCNC(=O)CC(C)Br	addition of hydrogen bromide to the C=C bond	-0.842
C=CCNC(=O)CC=C + O = C=CCC(=O)NCC(C)O	addition of water to the C=C bond	-0.589